Bond lengths and angles (calculated, gas phase, atoms numbered as in the SMILES, hydrogens last):

ClC#Cc1c[nH]nn1

| bond | length (Å) |
| --- | --- |
| Cl1-C2 | 1.634 |
| C2#C3 | 1.205 |
| C3-C4 | 1.418 |
| C4:C5 | 1.374 |
| C5:N6 | 1.346 |
| N6:N7 | 1.343 |
| N7:N8 | 1.296 |
| N8:C4 | 1.372 |
| C5-H9 | 1.073 |
| N6-H10 | 1.004 |

| angle | value (degrees) |
| --- | --- |
| Cl1-C2-C3 | 179.7 |
| C2-C3-C4 | 179.8 |
| C3-C4-C5 | 128.9 |
| C3-C4-N8 | 122.8 |
| C5-C4-N8 | 108.3 |
| C4-C5-N6 | 103.8 |
| C5-N6-N7 | 111.7 |
| N6-N7-N8 | 107.3 |
| N7-N8-C4 | 108.9 |

COc1ccc(/C=C/C=C\N)cc1

| bond | length (Å) |
| --- | --- |
| C1-O2 | 1.413 |
| O2-C3 | 1.360 |
| C3:C4 | 1.399 |
| C4:C5 | 1.380 |
| C5:C6 | 1.405 |
| C6-C7 | 1.460 |
| C7=C8 | 1.347 |
| C8-C9 | 1.444 |
| C9=C10 | 1.347 |
| C10-N11 | 1.390 |
| C6:C12 | 1.393 |
| C12:C13 | 1.394 |
| C13:C3 | 1.389 |
| C1-H14 | 1.085 |
| C1-H15 | 1.091 |
| C1-H16 | 1.091 |
| C4-H17 | 1.081 |
| C5-H18 | 1.081 |
| C7-H19 | 1.086 |
| C8-H20 | 1.085 |
| C9-H21 | 1.081 |
| C10-H22 | 1.081 |
| N11-H23 | 1.006 |
| N11-H24 | 1.005 |
| C12-H25 | 1.082 |
| C13-H26 | 1.079 |

| angle | value (degrees) |
| --- | --- |
| C1-O2-C3 | 116.8 |
| O2-C3-C4 | 115.8 |
| O2-C3-C13 | 124.7 |
| C4-C3-C13 | 119.5 |
| C3-C4-C5 | 120.4 |
| C4-C5-C6 | 121.3 |
| C5-C6-C7 | 123.5 |
| C5-C6-C12 | 117.3 |
| C7-C6-C12 | 119.2 |
| C6-C7-C8 | 127.0 |
| C7-C8-C9 | 123.5 |
| C8-C9-C10 | 125.2 |
| C9-C10-N11 | 126.4 |
| C6-C12-C13 | 122.2 |

C#C[C@H](C=O)COC

| bond | length (Å) |
| --- | --- |
| C1#C2 | 1.205 |
| C2-C3 | 1.462 |
| C3-C4 | 1.527 |
| C4=O5 | 1.202 |
| C3-C6 | 1.518 |
| C6-O7 | 1.406 |
| O7-C8 | 1.410 |
| C1-H9 | 1.062 |
| C3-H10 | 1.094 |
| C4-H11 | 1.103 |
| C6-H12 | 1.094 |
| C6-H13 | 1.095 |
| C8-H14 | 1.093 |
| C8-H15 | 1.094 |
| C8-H16 | 1.086 |

| angle | value (degrees) |
| --- | --- |
| C1-C2-C3 | 177.7 |
| C2-C3-C4 | 107.8 |
| C2-C3-C6 | 112.5 |
| C4-C3-C6 | 111.8 |
| C3-C4-O5 | 123.8 |
| C3-C6-O7 | 106.8 |
| C6-O7-C8 | 111.4 |